Bond strengths, computed (isolated molecules, 298.15 K, from a machine-learned potential, ±0.5 kcal/mol)

N#CCCOC(=O)C=CBr:

bond	radicals formed	bond dissociation enthalpy (kcal/mol)
C-Br	[CH]=CC(=O)OCCC#N + bromine atom, [Br]	81.0
C-C	[CH2]C#N + [CH2]OC(=O)C=CBr	81.7
C-O	[CH2]CC#N + [O]C(=O)C=CBr	90.6
C-H	N#C[CH]COC(=O)C=CBr + hydrogen atom, [H]	94.4
C-H	N#CC[CH]OC(=O)C=CBr + hydrogen atom, [H]	99.2
C-O	N#CCC[O] + O=[C]C=CBr	99.7
C-C	N#CCCO[C]=O + [CH]=CBr	104.9
C-H	N#CCCOC(=O)C=[C]Br + hydrogen atom, [H]	109.4
C-H	N#CCCOC(=O)[C]=CBr + hydrogen atom, [H]	113.4
C-C	[C]#N + [CH2]COC(=O)C=CBr	120.4

C1CNCCNC1:

bond	radicals formed	bond dissociation enthalpy (kcal/mol)
C-H	[CH]1CNCCCN1 + hydrogen atom, [H]	88.4
C-H	[CH]1CCNCCN1 + hydrogen atom, [H]	89.1
N-H	C1C[N]CCNC1 + hydrogen atom, [H]	93.1
C-H	[CH]1CNCCNC1 + hydrogen atom, [H]	95.4

COc1ccc2c(-c3ccccc3)c[nH]c2c1:

bond	radicals formed	bond dissociation enthalpy (kcal/mol)
C-O	methyl radical, [CH3] + [O]c1ccc2c(-c3ccccc3)c[nH]c2c1	60.1
N-H	COc1ccc2c(c1)[N]C=C2c1ccccc1 + hydrogen atom, [H]	85.8
C-H	[CH2]Oc1ccc2c(-c3ccccc3)c[nH]c2c1 + hydrogen atom, [H]	97.2
C-O	methoxy radical, C[O] + [c]1ccc2c(-c3ccccc3)c[nH]c2c1	101.4
C-H	COc1ccc2c(-c3c[c]ccc3)c[nH]c2c1 + hydrogen atom, [H]	112.3
C-H	COc1c[c]c2c(-c3ccccc3)c[nH]c2c1 + hydrogen atom, [H]	112.5
C-H	COc1ccc2c(-c3[c]cccc3)c[nH]c2c1 + hydrogen atom, [H]	112.6
C-H	COc1ccc2c(-c3cc[c]cc3)c[nH]c2c1 + hydrogen atom, [H]	112.9
C-H	COc1[c]cc2c(-c3ccccc3)c[nH]c2c1 + hydrogen atom, [H]	113.2
C-H	COc1[c]c2[nH]cc(-c3ccccc3)c2cc1 + hydrogen atom, [H]	113.8
C-H	COc1ccc2c(-c3ccccc3)[c][nH]c2c1 + hydrogen atom, [H]	119.2
C-C	COc1ccc2[c]c[nH]c2c1 + phenyl radical, [c]1ccccc1	125.5

CC(=O)c1ccc(C(C)(C)C)[nH]1:

bond	radicals formed	bond dissociation enthalpy (kcal/mol)
C-C	C[C](C)c1ccc(C(C)=O)[nH]1 + methyl radical, [CH3]	73.4
C-C	methyl radical, [CH3] + CC(C)(C)c1ccc([C]=O)[nH]1	87.1
N-H	CC(=O)C1=CC=C(C(C)(C)C)[N]1 + hydrogen atom, [H]	95.4
C-H	[CH2]C(=O)c1ccc(C(C)(C)C)[nH]1 + hydrogen atom, [H]	96.2
C-H	[CH2]C(C)(C)c1ccc(C(C)=O)[nH]1 + hydrogen atom, [H]	102.2
C-C	CC(=O)c1cc[c][nH]1 + tert-butyl radical, C[C](C)C	107.9
C-C	acetyl radical, C[C]=O + CC(C)(C)c1cc[c][nH]1	111.4
C-H	CC(=O)c1c[c]c(C(C)(C)C)[nH]1 + hydrogen atom, [H]	118.9
C-H	CC(=O)c1[c]cc(C(C)(C)C)[nH]1 + hydrogen atom, [H]	119.0

O=C1CC(C(F)(F)F)CCN1c1ccccc1:

bond	radicals formed	bond dissociation enthalpy (kcal/mol)
C-H	O=C1CC(C(F)(F)F)C[CH]N1c1ccccc1 + hydrogen atom, [H]	91.0
C-H	O=C1[CH]C(C(F)(F)F)CCN1c1ccccc1 + hydrogen atom, [H]	95.2
C-C	O=C1C[CH]CCN1c1ccccc1 + F[C](F)F	98.4
C-H	O=C1C[C](C(F)(F)F)CCN1c1ccccc1 + hydrogen atom, [H]	98.7
C-H	O=C1CC(C(F)(F)F)[CH]CN1c1ccccc1 + hydrogen atom, [H]	99.8
C-N	O=C1CC(C(F)(F)F)CC[N]1 + phenyl radical, [c]1ccccc1	105.1
C-H	O=C1CC(C(F)(F)F)CCN1c1[c]cccc1 + hydrogen atom, [H]	112.0
C-H	O=C1CC(C(F)(F)F)CCN1c1c[c]ccc1 + hydrogen atom, [H]	112.7
C-H	O=C1CC(C(F)(F)F)CCN1c1cc[c]cc1 + hydrogen atom, [H]	113.3
C-F	O=C1CC([C](F)F)CCN1c1ccccc1 + fluorine atom, [F]	127.6

COP(=O)(O)OCC1CO1:

bond	radicals formed	bond dissociation enthalpy (kcal/mol)
C-O	methyl radical, [CH3] + [O]P(=O)(O)OCC1CO1	92.2
C-O	COP([O])(=O)O + [CH2]C1CO1	92.8
C-H	COP(=O)(O)O[CH]C1CO1 + hydrogen atom, [H]	96.9
C-C	[CH2]OP(=O)(O)OC + [CH]1CO1	99.3
C-H	[CH2]OP(=O)(O)OCC1CO1 + hydrogen atom, [H]	99.8
C-H	COP(=O)(O)OC[C]1CO1 + hydrogen atom, [H]	104.4
C-H	COP(=O)(O)OCC1[CH]O1 + hydrogen atom, [H]	105.9
O-P	methoxy radical, C[O] + O=[P](O)OCC1CO1	114.2
O-P	CO[P](=O)O + [O]CC1CO1	116.6
O-H	COP([O])(=O)OCC1CO1 + hydrogen atom, [H]	118.4
O-P	CO[P](=O)OCC1CO1 + hydroxyl radical, [OH]	126.7

O=P(O)(O)OCC(O)O:

bond	radicals formed	bond dissociation enthalpy (kcal/mol)
C-H	O=P(O)(O)OC[C](O)O + hydrogen atom, [H]	95.7
C-C	[CH2]OP(=O)(O)O + O[CH]O	96.0
C-O	O=P(O)(O)OC[CH]O + hydroxyl radical, [OH]	97.7
C-O	[O]P(=O)(O)O + [CH2]C(O)O	98.3
C-H	O=P(O)(O)O[CH]C(O)O + hydrogen atom, [H]	98.4
O-H	[O]C(O)COP(=O)(O)O + hydrogen atom, [H]	108.4
O-P	O=[P](O)O + [O]CC(O)O	116.9
O-H	[O]P(=O)(O)OCC(O)O + hydrogen atom, [H]	118.3
O-P	O=[P](O)OCC(O)O + hydroxyl radical, [OH]	126.2

NC(=O)c1cccc(C(N)=O)c1:

bond	radicals formed	bond dissociation enthalpy (kcal/mol)
C-N	amino radical, [NH2] + NC(=O)c1cccc([C]=O)c1	98.7
C-C	N[C]=O + NC(=O)c1c[c]ccc1	101.1
C-H	NC(=O)c1[c]c(C(N)=O)ccc1 + hydrogen atom, [H]	110.5
N-H	[NH]C(=O)c1cccc(C(N)=O)c1 + hydrogen atom, [H]	110.9
C-H	NC(=O)c1[c]ccc(C(N)=O)c1 + hydrogen atom, [H]	111.1
C-H	NC(=O)c1c[c]cc(C(N)=O)c1 + hydrogen atom, [H]	113.1